## Calculated reaction enthalpies from bond strengths (isolated molecules, 298.15 K, bond dissociation enthalpies in kcal/mol, machine-learned potential, ±0.7 kcal/mol)

CC(C)CC(=O)c1cccc(S(C)(=O)=O)c1 + BrBr → CC(C)Br + CS(=O)(=O)c1cccc(C(=O)CBr)c1: ΔH -5.0 kcal/mol
  broken: C-C in CC(C)CC(=O)c1cccc(S(C)(=O)=O)c1 82.6, Br-Br in BrBr 46.0
  formed: C-Br in CC(C)Br 71.2, C-Br in CS(=O)(=O)c1cccc(C(=O)CBr)c1 62.4

COC(Cc1ccc(OC)cc1)=NCOC(C)=O + [H][H] → CN=C(Cc1ccc(OC)cc1)OC + CC(=O)O: ΔH -13.5 kcal/mol
  broken: C-O in COC(Cc1ccc(OC)cc1)=NCOC(C)=O 81.1, H-H in [H][H] 104.1
  formed: C-H in CN=C(Cc1ccc(OC)cc1)OC 89.4, O-H in CC(=O)O 109.3